Vibrations (computed, isolated molecules, harmonic)

**NC(=O)C(N)(N)NS(=O)(=O)[C@@H]1CSC[C@H]2CCCC[C@H]2C1, C12H24N4O3S2**

Vibrational wavenumbers, cm⁻¹: 26, 32, 36, 69, 71, 91, 111, 154, 164, 180, 197, 205, 242, 250, 268, 293, 304, 309, 324, 328, 331, 343, 349, 380, 387, 401, 429, 449, 466, 469, 496, 505, 548, 570, 601, 620, 623, 654, 676, 692, 738, 762, 765, 799, 802, 820, 838, 852, 881, 897, 905, 924, 943, 951, 953, 969, 1009, 1034, 1036, 1051, 1063, 1085, 1092, 1106, 1110, 1132, 1150, 1166, 1172, 1192, 1199, 1202, 1246, 1265, 1276, 1280, 1288, 1297, 1306, 1313, 1325, 1342, 1344, 1357, 1360, 1368, 1378, 1382, 1386, 1395, 1400, 1415, 1420, 1446, 1456, 1463, 1488, 1490, 1497, 1503, 1515, 1596, 1645, 1654, 1759, 2959, 3011, 3014, 3023, 3026, 3034, 3037, 3044, 3054, 3064, 3075, 3080, 3081, 3096, 3110, 3113, 3123, 3490, 3500, 3574, 3578, 3590, 3592, 3735
Zero-point energy: 10.471 eV
Entropy at 298.15 K (vibrations below 60 cm^-1 counted as 60): 621.9 J/(mol K)
Rotational constants (GHz): 0.387, 0.211, 0.179

**NC(=O)[C@@H](N)N[C@H]1CC[C@@H](COc2ncnnc2C(F)(F)F)CC1, C13H19F3N6O2**

Vibrational wavenumbers, cm⁻¹: 14, 22, 31, 41, 48, 58, 62, 105, 118, 141, 165, 177, 184, 205, 218, 250, 280, 296, 309, 332, 340, 342, 362, 377, 391, 403, 439, 464, 473, 488, 495, 545, 564, 580, 597, 617, 640, 643, 645, 683, 698, 717, 752, 772, 792, 805, 827, 829, 880, 885, 899, 910, 947, 960, 987, 994, 999, 1005, 1033, 1055, 1083, 1091, 1098, 1108, 1126, 1129, 1156, 1174, 1187, 1198, 1202, 1207, 1220, 1232, 1253, 1286, 1294, 1312, 1314, 1334, 1343, 1351, 1359, 1372, 1382, 1390, 1395, 1397, 1402, 1413, 1423, 1433, 1475, 1481, 1494, 1498, 1508, 1510, 1536, 1593, 1604, 1611, 1668, 1771, 3000, 3019, 3029, 3033, 3040, 3041, 3043, 3073, 3086, 3088, 3090, 3117, 3152, 3208, 3482, 3558, 3587, 3588, 3728
Zero-point energy: 9.377 eV
Entropy at 298.15 K (vibrations below 60 cm^-1 counted as 60): 651.9 J/(mol K)
Rotational constants (GHz): 0.341, 0.166, 0.151

**NC(=O)[C@@H](N)N[C@H]1CC[C@H](COc2ncnnc2C(F)(F)F)CC1, C13H19F3N6O2**

Vibrational wavenumbers, cm⁻¹: 14, 21, 24, 43, 45, 51, 62, 89, 106, 110, 146, 152, 175, 220, 229, 242, 251, 254, 283, 329, 334, 338, 344, 385, 389, 412, 442, 458, 467, 476, 508, 520, 529, 573, 573, 595, 600, 642, 658, 679, 708, 739, 781, 793, 800, 826, 831, 858, 880, 909, 912, 927, 958, 975, 987, 998, 1023, 1038, 1047, 1066, 1080, 1104, 1110, 1130, 1131, 1159, 1173, 1181, 1190, 1197, 1211, 1218, 1229, 1247, 1252, 1285, 1291, 1302, 1313, 1320, 1337, 1346, 1351, 1382, 1383, 1386, 1389, 1396, 1408, 1415, 1423, 1429, 1484, 1486, 1491, 1498, 1506, 1512, 1513, 1594, 1596, 1605, 1665, 1765, 2974, 2991, 3002, 3007, 3019, 3022, 3026, 3051, 3067, 3077, 3093, 3093, 3109, 3209, 3492, 3498, 3591, 3592, 3740
Zero-point energy: 9.358 eV
Entropy at 298.15 K (vibrations below 60 cm^-1 counted as 60): 665.5 J/(mol K)
Rotational constants (GHz): 0.530, 0.079, 0.072

**NC(=O)[C@@H](N)Nc1ccncn1, C6H9N5O**

Vibrational wavenumbers, cm⁻¹: 58, 72, 89, 126, 205, 250, 309, 334, 343, 384, 404, 491, 532, 558, 567, 586, 657, 664, 693, 744, 790, 838, 866, 923, 938, 982, 1002, 1019, 1088, 1101, 1114, 1173, 1198, 1204, 1235, 1309, 1338, 1358, 1401, 1415, 1436, 1500, 1538, 1602, 1611, 1647, 1674, 1767, 3036, 3180, 3182, 3206, 3492, 3568, 3576, 3590, 3737
Zero-point energy: 4.569 eV
Entropy at 298.15 K (vibrations below 60 cm^-1 counted as 60): 428.9 J/(mol K)
Rotational constants (GHz): 2.622, 0.496, 0.432

**NC(=O)[C@@H](N)c1c(F)cc(Cl)c2sc(C=O)nc12, C10H7ClFN3O2S**

Vibrational wavenumbers, cm⁻¹: 31, 53, 59, 72, 107, 116, 138, 156, 187, 203, 237, 268, 275, 295, 320, 331, 356, 381, 409, 427, 492, 504, 521, 551, 596, 608, 624, 637, 658, 666, 678, 722, 753, 780, 865, 875, 884, 941, 999, 1007, 1068, 1104, 1120, 1183, 1211, 1222, 1250, 1283, 1326, 1353, 1373, 1375, 1400, 1423, 1503, 1524, 1594, 1618, 1638, 1661, 1752, 1769, 2998, 3086, 3224, 3499, 3592, 3594, 3741
Zero-point energy: 4.542 eV
Entropy at 298.15 K (vibrations below 60 cm^-1 counted as 60): 546.9 J/(mol K)
Rotational constants (GHz): 0.402, 0.322, 0.197

**NC(=O)[C@@H](N)n1ccnc1, C5H8N4O**

Vibrational wavenumbers, cm⁻¹: 49, 66, 89, 212, 288, 313, 355, 368, 407, 489, 519, 603, 653, 674, 703, 764, 794, 826, 858, 884, 915, 922, 1039, 1083, 1104, 1135, 1146, 1211, 1252, 1314, 1317, 1345, 1398, 1424, 1449, 1528, 1543, 1627, 1645, 1776, 2997, 3248, 3261, 3294, 3515, 3598, 3612, 3731
Zero-point energy: 3.927 eV
Entropy at 298.15 K (vibrations below 60 cm^-1 counted as 60): 397.6 J/(mol K)
Rotational constants (GHz): 2.783, 0.973, 0.858